Calculated geometry (isolated molecules, Å, at the energy minimum):

CCN(C)/C=C\NC(C)=O, C7H14N2O

24
C7H14N2O
H -1.20 4.12 0.12
H -0.63 -2.60 -1.43
C 1.37 -0.51 0.17
N 0.52 -0.97 -0.88
H -0.59 1.06 -0.21
C 1.28 -1.09 -2.12
H 0.66 -3.00 -0.30
H 2.25 -1.11 0.42
H -0.58 -1.76 1.51
C -1.08 -2.12 0.61
C 1.11 0.61 0.84
C -0.30 2.54 1.22
H -1.88 -1.42 0.36
H 0.61 -1.39 -2.92
H -2.17 2.64 0.11
C -0.11 -2.25 -0.54
H -1.54 -3.08 0.84
H 1.71 -0.12 -2.37
C -1.53 3.27 0.72
H 2.09 -1.83 -2.04
H 1.73 0.99 1.64
O 0.38 2.96 2.13
H -2.08 3.65 1.57
N -0.01 1.39 0.54

Rotational constants (GHz): 2.258, 0.647, 0.610

CCN(C)/C=C/Oc1ccccc1, C11H15NO

28
C11H15NO
C -0.51 -0.90 -0.08
H 1.68 0.20 0.35
H -2.24 0.25 0.13
H 4.02 -0.47 3.88
H -2.92 1.14 -3.23
H 0.07 -0.09 -2.78
H -0.79 -1.63 -2.71
C 1.79 -0.24 1.33
C 0.74 -0.94 1.90
H -0.70 2.27 -3.00
C -1.54 -0.20 -0.57
N -1.87 -0.05 -1.91
C -1.48 2.41 -2.25
H -1.30 -0.40 -3.87
H 0.25 -1.39 -0.67
H -3.26 1.43 -1.53
C -0.92 -0.56 -2.86
H -1.99 3.34 -2.47
O -0.47 -1.14 1.28
H 2.13 -1.72 4.89
C 2.97 -0.08 2.05
C 3.10 -0.61 3.33
C 2.04 -1.31 3.89
H 0.02 -2.02 3.60
C -2.46 1.24 -2.25
H -0.99 2.50 -1.28
C 0.86 -1.48 3.18
H 3.79 0.47 1.61

Rotational constants (GHz): 1.994, 0.324, 0.307